## Enthalpies of isomers of C8H18N4S, calculated (gas phase, 298.15 K, ±1 kJ/mol)

isomer	ΔH relative to the lowest isomer listed (kJ/mol)
C1C[C@H](N[C@H]2CNCSC2)NCN1	23.8
C1C[C@H](N[C@@H]2CNCSC2)NCN1	0.0